# Geometry, calculated (isolated molecules, Å, at the energy minimum)

28
C10H16OS
S -0.170 1.516 -1.368
H 2.980 2.537 2.018
C 1.390 -0.059 3.139
C -1.952 -0.631 0.387
H -1.956 -1.279 1.260
H 3.073 0.861 1.446
C -0.871 -1.039 -0.568
H 2.134 -0.801 2.829
C -1.887 -0.082 -2.658
C 2.404 1.626 1.858
C 1.271 1.875 0.911
H 0.145 -0.636 -2.398
C -1.916 -0.424 -3.944
H -2.774 0.319 -2.182
C -0.086 -2.096 -0.346
H 0.562 2.649 1.183
H 0.693 -2.375 -1.042
O 1.947 1.238 3.141
H 1.783 0.371 -0.470
H -1.806 0.400 0.712
C 1.098 1.171 -0.210
H -0.214 -2.712 0.535
H 0.529 -0.132 2.469
C -0.661 -0.203 -1.805
H -2.817 -0.323 -4.531
H -2.935 -0.687 -0.083
H -1.037 -0.814 -4.440
H 1.075 -0.271 4.156
SMILES: C=C[C@@H](S/C=C/COC)C(=C)C

28
C10H16OS
C 0.150 -0.413 -3.280
C -0.312 -2.169 4.727
H -1.174 -2.835 0.982
H 0.978 -1.076 -3.071
H -0.062 -0.566 2.697
H 1.602 0.225 -1.296
H -1.860 1.211 -3.594
C -1.243 1.584 -2.780
C -0.857 -1.815 1.160
C -0.602 -1.024 0.113
H -0.017 -3.063 5.267
H -1.284 -1.827 5.099
C -0.776 -1.392 2.585
H -0.710 -1.389 -0.901
S -0.169 0.665 0.265
C 2.566 2.633 -1.270
O -0.381 -2.503 3.361
H 3.325 1.864 -1.321
H 0.527 3.110 -1.190
H 0.425 -1.380 4.904
H -0.458 -0.631 -4.148
C 1.271 2.324 -1.252
H -0.871 2.570 -3.060
H -1.865 1.707 -1.894
C -0.107 0.644 -2.505
C 0.759 0.916 -1.303
H 2.897 3.660 -1.233
H -1.753 -1.029 2.936
SMILES: C=C[C@@H](S/C=C\COC)C(=C)C

28
C7H17N2OP
H -0.354 -2.621 1.103
H 1.115 -1.877 1.754
H 2.955 -0.749 0.359
H 2.955 -0.534 -1.405
C -1.697 2.079 -1.518
H 2.655 -3.310 0.289
N -1.776 2.239 -0.079
H -3.209 0.786 0.197
N -1.371 -0.137 0.420
C 2.000 -3.326 -0.583
H 1.889 0.448 -0.402
H 2.607 -3.437 -1.481
H -1.417 -0.669 -0.433
H -2.655 1.729 -1.902
H 0.327 2.080 0.239
H -0.599 2.838 1.540
P 1.005 -1.791 -0.708
H 1.338 -4.188 -0.516
C -0.523 2.741 0.459
H -1.477 3.041 -1.976
H -0.316 3.718 0.025
O -0.243 0.121 2.371
C 2.332 -0.542 -0.512
H -2.286 1.227 1.650
H -0.914 1.370 -1.828
C 0.324 -1.769 1.011
C -0.442 -0.504 1.344
C -2.222 1.037 0.582
SMILES: CN(C)CNC(=O)CP(C)C

23
C8H12O3
H -0.123 3.006 2.048
C -0.461 1.211 1.684
C 0.396 0.629 -1.518
C 0.203 -0.143 1.732
H 0.681 -0.097 -3.495
H 1.983 -1.061 0.964
H 1.166 -1.319 -1.210
O 0.625 1.755 -1.137
C -0.782 -1.175 -0.221
O 0.340 2.170 2.185
O -1.565 1.440 1.262
C 1.321 -0.243 0.682
H -0.438 1.277 -3.378
C -0.755 -1.252 1.311
C 0.603 -0.585 -0.631
H -0.943 -0.362 -2.882
C -0.121 0.352 -2.907
H -0.341 -2.208 1.635
H -0.961 -2.146 -0.680
H -1.584 -0.506 -0.531
H 1.907 0.669 0.603
H 0.599 -0.274 2.739
H -1.746 -1.140 1.745
SMILES: CC(=O)[C@@H]1CC[C@H](C(=O)O)C1